Enthalpies of isomers, calculated (isolated molecules, 298.15 K, ±0.3 kcal/mol)

C5H6F4O:

| isomer | relative enthalpy (kcal/mol) |
| --- | --- |
| O/C(=C\C(F)F)CC(F)F | 3.9 |
| C/C(=C\OC(F)(F)F)CF | 4.2 |
| O/C(=C\CF)CC(F)(F)F | 0.0 |
| FCC/C=C\OC(F)(F)F | 6.0 |
| O[C@H](/C=C/C(F)F)C(F)F | 10.9 |

C9H14BrN3O:

| isomer | relative enthalpy (kcal/mol) |
| --- | --- |
| CN(C)[C@H]1[C@@H](N)C[C@H](C#N)[C@]1(Br)C=O | 0.0 |
| CN(C)[C@H]1[C@@H](N)C[C@H](C#N)[C@@]1(Br)C=O | 0.7 |
| CN(C)[C@H]1[C@H](N)C[C@H](C#N)[C@]1(Br)C=O | 1.9 |
| CN(C)[C@H]1[C@H](N)C[C@H](C#N)[C@@]1(Br)C=O | 0.8 |